**Reaction energies, computed (isolated molecules, 298.15 K, ±0.8 kcal/mol)**

reaction	heat of reaction (kcal/mol)	Gibbs energy of reaction (kcal/mol)
CP(C)(=O)CC(=O)CCc1cccc([N+](=O)[O-])c1 + water, O ⇌ CP(C)(=O)CC(=O)CCc1ccccc1 + nitric acid, O[N+](=O)[O-]	31.3	29.5
CP(C)(=O)CC(O)(O)CCc1ccccc1 ⇌ CP(C)(=O)CC(=O)CCc1ccccc1 + water, O	7.3	-4.9
CP(C)(=O)CC(O)(O)C[N+](=O)[O-] ⇌ CP(C)(=O)CC(=O)C[N+](=O)[O-] + water, O	12.5	-0.1
CP(=O)(CCl)CC(=O)C[N+](=O)[O-] + hydrogen chloride, Cl ⇌ CP(C)(=O)CC(=O)C[N+](=O)[O-] + chlorine, ClCl	23.6	22.8